**Conformers (computed, gas phase, atoms numbered as in the SMILES, hydrogens last, ±0.1 kcal/mol)**

**CC(=O)[C@H]1Cc2nccnc2[C@@]1(CCO)NC(=O)C/C=N\O**

{"conformer": "1", "shape": "C1-C2-C4-C5 15°; C11-C12-C13-C14 -172°; C12-C13-C14-O15 -59°; C13-C14-O15-H35 89°; C11-C12-N16-C17 67°; hydrogen bond O15-H···O3 1.92 Å; hydrogen bond N16-H···O15 2.17 Å", "relative_energy_kcal_per_mol": 0.00}
{"conformer": "2", "shape": "C1-C2-C4-C5 17°; C11-C12-C13-C14 72°; C12-C13-C14-O15 -75°; C13-C14-O15-H35 58°; C11-C12-N16-C17 68°; hydrogen bond O15-H···N10 1.90 Å; hydrogen bond N16-H···O22 2.06 Å", "relative_energy_kcal_per_mol": 1.93}
{"conformer": "3", "shape": "C1-C2-C4-C5 98°; C11-C12-C13-C14 -166°; C12-C13-C14-O15 -65°; C13-C14-O15-H35 75°; C11-C12-N16-C17 148°; hydrogen bond O15-H···O18 1.87 Å", "relative_energy_kcal_per_mol": 2.62}
{"conformer": "4", "shape": "C1-C2-C4-C5 102°; C11-C12-C13-C14 43°; C12-C13-C14-O15 53°; C13-C14-O15-H35 -80°; C11-C12-N16-C17 160°; hydrogen bond O15-H···N10 2.14 Å", "relative_energy_kcal_per_mol": 3.34}
{"conformer": "5", "shape": "C1-C2-C4-C5 100°; C11-C12-C13-C14 173°; C12-C13-C14-O15 65°; C13-C14-O15-H35 -172°; C11-C12-N16-C17 -69°; hydrogen bond N16-H···O3 1.89 Å", "relative_energy_kcal_per_mol": 5.52}

**C1CNCC[C@H]2C[C@@H]3CCC[C@]32C1**

{"conformer": "1", "shape": "differs in other angles", "relative_energy_kcal_per_mol": 0.00}
{"conformer": "2", "shape": "differs in other angles", "relative_energy_kcal_per_mol": 4.04}

**CC(C)C1(C(C)C)COCS[C@H]2CSC[C@H]21**

{"conformer": "1", "shape": "C1-C2-C4-C5 -46°; C2-C4-C5-C6 175°", "relative_energy_kcal_per_mol": 0.00}
{"conformer": "2", "shape": "C1-C2-C4-C5 41°; C2-C4-C5-C6 58°", "relative_energy_kcal_per_mol": 1.30}
{"conformer": "3", "shape": "C1-C2-C4-C5 172°; C2-C4-C5-C6 -175°", "relative_energy_kcal_per_mol": 2.80}
{"conformer": "4", "shape": "C1-C2-C4-C5 167°; C2-C4-C5-C6 -175°", "relative_energy_kcal_per_mol": 3.84}
{"conformer": "5", "shape": "C1-C2-C4-C5 72°; C2-C4-C5-C6 69°", "relative_energy_kcal_per_mol": 3.93}

**CC(C)C1(C(C)C)COCS[C@H]2CSC[C@@H]21**

{"conformer": "1", "shape": "C1-C2-C4-C5 167°; C2-C4-C5-C6 -168°", "relative_energy_kcal_per_mol": 0.00}
{"conformer": "2", "shape": "C1-C2-C4-C5 -172°; C2-C4-C5-C6 -175°", "relative_energy_kcal_per_mol": 1.38}
{"conformer": "3", "shape": "C1-C2-C4-C5 -45°; C2-C4-C5-C6 -177°", "relative_energy_kcal_per_mol": 2.13}
{"conformer": "4", "shape": "C1-C2-C4-C5 -174°; C2-C4-C5-C6 44°", "relative_energy_kcal_per_mol": 3.08}
{"conformer": "5", "shape": "C1-C2-C4-C5 90°; C2-C4-C5-C6 177°", "relative_energy_kcal_per_mol": 3.92}

**C=C[C@H](N/C=C\N)c1ccccc1**

{"conformer": "1", "shape": "C1-C2-C3-N4 -124°; C2-C3-N4-C5 67°; C3-N4-C5-C6 162°; C5-C6-N7-H21 43°; C2-C3-C8-C9 74°", "relative_energy_kcal_per_mol": 0.00}
{"conformer": "2", "shape": "C1-C2-C3-N4 126°; C2-C3-N4-C5 177°; C3-N4-C5-C6 163°; C5-C6-N7-H21 46°; C2-C3-C8-C9 -85°", "relative_energy_kcal_per_mol": 0.03}
{"conformer": "3", "shape": "C1-C2-C3-N4 -123°; C2-C3-N4-C5 68°; C3-N4-C5-C6 139°; C5-C6-N7-H21 -30°; C2-C3-C8-C9 80°", "relative_energy_kcal_per_mol": 1.33}

**NC[N@]1C[C@H]1c1ccncc1**

{"conformer": "1", "shape": "H12-N1-C2-N3 -63°; N1-C2-N3-C4 155°; C4-C5-C6-C7 51°", "relative_energy_kcal_per_mol": 0.00}
{"conformer": "2", "shape": "H12-N1-C2-N3 -56°; N1-C2-N3-C4 -89°; C4-C5-C6-C7 -127°", "relative_energy_kcal_per_mol": 0.16}
{"conformer": "3", "shape": "H12-N1-C2-N3 178°; N1-C2-N3-C4 -84°; C4-C5-C6-C7 -127°", "relative_energy_kcal_per_mol": 1.78}
{"conformer": "4", "shape": "H12-N1-C2-N3 -175°; N1-C2-N3-C4 153°; C4-C5-C6-C7 -58°", "relative_energy_kcal_per_mol": 3.40}